## Isomers (calculated, gas phase, 298.15 K)

### C4H10BBrO3S (±0.8 kJ/mol)

isomer                       ΔH relative to the lowest isomer listed (kJ/mol)
C[S@@](=O)CC[C@@H](Br)B(O)O  7.0
C[S@@](=O)CC[C@H](Br)B(O)O   0.0

### C10H21ClSi (±2 kJ/mol)

isomer                            ΔH relative to the lowest isomer listed (kJ/mol)
C[Si](C)(C)[C@H]1CC[C@H](CCl)CC1  0.0
C[Si](C)(C)[C@@H](Cl)CCC1CCC1     98.0

### C12H20N4S2 (±1.2 kJ/mol)

isomer                                        ΔH relative to the lowest isomer listed (kJ/mol)
Nc1cc(S[C@@H]2CC[C@@H]3SCCCC[C@H]3N2)n[nH]1   0.0
Nc1cc(S[C@@H]2CC[C@H]3SCCCC[C@H]3N2)n[nH]1    5.4
Nc1cc(S[C@@H]2CC[C@H]3SCCCC[C@@H]3N2)n[nH]1   9.1
Nc1cc(S[C@@H]2CC[C@@H]3SCCCC[C@@H]3N2)n[nH]1  17.3

### C7H10ClNO2 (±0.9 kJ/mol)

isomer                            ΔH relative to the lowest isomer listed (kJ/mol)
N#C[C@@H]1C[C@@H](CCO)O[C@@H]1Cl  7.2
N#C[C@@H]1C[C@H](CCO)O[C@H]1Cl    0.0
N#C[C@@H]1C[C@H](CCO)O[C@@H]1Cl   6.5
N#C[C@@H]1C[C@@H](CCO)O[C@H]1Cl   3.6

### C8H15BN6O5 (±1.3 kJ/mol)

isomer                                     ΔH relative to the lowest isomer listed (kJ/mol)
O/N=C/n1nnnc1NO[C@@H](B(O)O)[C@H]1CCCCO1   9.5
O/N=C\n1nnnc1NO[C@@H](B(O)O)[C@H]1CCCCO1   0.0
O/N=C\n1nnnc1NO[C@@H](B(O)O)[C@@H]1CCCCO1  7.1

### C16H15BrCl2N2O3 (±1.4 kJ/mol)

isomer                                                               ΔH relative to the lowest isomer listed (kJ/mol)
N#C[C@@](Cl)(c1cc(O)c(Br)cc1C=O)[C@@H]1C[C@@H](Cl)C[C@H](C(N)=O)C1   0.0
N#C[C@@](Cl)(c1cc(O)c(Br)cc1C=O)[C@H]1C[C@@H](Cl)C[C@@H](C(N)=O)C1   7.5
N#C[C@@](Cl)(c1cc(O)c(Br)cc1C=O)[C@@H]1C[C@@H](Cl)C[C@@H](C(N)=O)C1  6.5
N#C[C@@](Cl)(c1cc(O)c(Br)cc1C=O)[C@@H]1C[C@H](Cl)C[C@H](C(N)=O)C1    6.5